## Bond lengths and angles, calculated (gas phase, atoms numbered as in the SMILES, hydrogens last)

### CCC[C@@H](O)[C@H](O)[C@@H]1CO1

bond    length (Å)
C1-C2   1.523
C2-C3   1.525
C3-C4   1.516
C4-O5   1.425
C4-C6   1.534
C6-O7   1.409
C6-C8   1.511
C8-C9   1.456
C9-O10  1.439
O10-C8  1.440

angle      value (degrees)
C1-C2-C3   113.3
C2-C3-C4   113.7
C3-C4-O5   107.7
C3-C4-C6   112.4
O5-C4-C6   108.7
C4-C6-O7   110.2
C4-C6-C8   109.6
O7-C6-C8   112.3
C6-C8-C9   122.5
C6-C8-O10  115.4
C9-C8-O10  59.6
C8-C9-O10  59.6
C9-O10-C8  60.8

### O=C(O)Cc1ccc(CCl)o1

bond     length (Å)
O1=C2    1.199
C2-O3    1.349
C2-C4    1.512
C4-C5    1.479
C5:C6    1.356
C6:C7    1.431
C7:C8    1.357
C8-C9    1.471
C9-Cl10  1.800
C8:O11   1.361
O11:C5   1.360

angle       value (degrees)
O1-C2-O3    123.2
O1-C2-C4    126.3
O3-C2-C4    110.5
C2-C4-C5    113.1
C4-C5-C6    133.3
C4-C5-O11   116.3
C6-C5-O11   110.3
C5-C6-C7    106.2
C6-C7-C8    106.2
C7-C8-C9    132.9
C7-C8-O11   110.2
C9-C8-O11   116.9
C8-C9-Cl10  112.1
C8-O11-C5   107.0

### CN(/C=C/CF)CCc1ccccc1

bond     length (Å)
C1-N2    1.443
N2-C3    1.370
C3=C4    1.346
C4-C5    1.478
C5-F6    1.408
N2-C7    1.449
C7-C8    1.537
C8-C9    1.503
C9:C10   1.396
C10:C11  1.390
C11:C12  1.392
C12:C13  1.390
C13:C14  1.391
C14:C9   1.393

angle        value (degrees)
C1-N2-C3     117.9
C1-N2-C7     117.2
C3-N2-C7     119.2
N2-C3-C4     126.9
C3-C4-C5     120.5
C4-C5-F6     110.8
N2-C7-C8     114.8
C7-C8-C9     111.9
C8-C9-C10    120.2
C8-C9-C14    121.1
C10-C9-C14   118.6
C9-C10-C11   120.8
C10-C11-C12  120.0
C11-C12-C13  119.7